Deprotonation enthalpies, computed (gas phase, 298.15 K, ±0.5 kcal/mol):

N#CC(O)(CF)CBr:

ion formed	atom	deprotonation enthalpy (kcal/mol)
N#CC([O-])(CF)CBr	O	340.5

NC(=O)CC(=O)C=CCC1CC1:

ion formed	atom	deprotonation enthalpy (kcal/mol)
NC(=O)[CH-]C(=O)C=CCC1CC1	C	338.4
[NH-]C(=O)CC(=O)C=CCC1CC1	N	355.1

CN(C)C1CCN(Cl)C(=O)C1:

ion formed	atom	deprotonation enthalpy (kcal/mol)
CN(C)C1[CH-]C(=O)N(Cl)CC1	C	361.2

CCC(=O)N(C)CO:

ion formed	atom	deprotonation enthalpy (kcal/mol)
CCC(=O)N(C)C[O-]	O	361.0
C[CH-]C(=O)N(C)CO	C	367.9

CC(CC(N)=O)(C[N+](=O)[O-])c1c(O)ccn1CO:

ion formed	atom	deprotonation enthalpy (kcal/mol)
CC(CC(N)=O)(C[N+](=O)[O-])c1c([O-])ccn1CO	O	332.9
CC([CH-][N+](=O)[O-])(CC(N)=O)c1c(O)ccn1CO	C	335.1
CC(CC(N)=O)(C[N+](=O)[O-])c1c(O)ccn1C[O-]	O	342.3
CC(CC([NH-])=O)(C[N+](=O)[O-])c1c(O)ccn1CO	N	351.2
CC([CH-]C(N)=O)(C[N+](=O)[O-])c1c(O)ccn1CO	C	352.0

NN(c1cnncc1C=NC1CCCCC1)C(F)(F)B(O)O:

ion formed	atom	deprotonation enthalpy (kcal/mol)
NN(c1cnncc1C=NC1CCCCC1)C(F)(F)B([O-])O	O	331.8

CCC1CCCC(CO)N1:

ion formed	atom	deprotonation enthalpy (kcal/mol)
CCC1CCCC(C[O-])N1	O	372.0
CCC1CCCC(CO)[N-]1	N	374.7

CC(=O)N1CCOC(c2ccccc2)C1:

ion formed	atom	deprotonation enthalpy (kcal/mol)
[CH2-]C(=O)N1CCOC(c2ccccc2)C1	C	369.8

O=C(CC1CC1)Nc1cccc(C(F)(F)F)c1:

ion formed	atom	deprotonation enthalpy (kcal/mol)
O=C(CC1CC1)[N-]c1cccc(C(F)(F)F)c1	N	341.2
O=C([CH-]C1CC1)Nc1cccc(C(F)(F)F)c1	C	359.6